## Computed bond dissociation enthalpy by substituent (gas phase, 298.15 K, machine-learned potential, ±2 kJ/mol)

substituent      molecule         product                  bond dissociation enthalpy (kJ/mol)
formyl           CC(C=O)CCS       [CH3] + O=C[CH]CCS       336.6
vinyl            C=CC(C)CCS       C=C[CH]CCS + [CH3]       315.3
trifluoromethyl  CC(CCS)C(F)(F)F  [CH3] + FC(F)(F)[CH]CCS  380.4
methylthio       CSC(C)CCS        CS[CH]CCS + [CH3]        345.5
acetoxy          CC(=O)OC(C)CCS   CC(=O)O[CH]CCS + [CH3]   380.5
mercapto         CC(S)CCS         [CH3] + S[CH]CCS         351.6
methyl           CC(C)CCS         [CH3] + C[CH]CCS         368.7
carbamoyl        CC(CCS)C(N)=O    [CH3] + NC(=O)[CH]CCS    354.8

substituent  molecule                         product                                    bond dissociation enthalpy (kJ/mol)
methylthio   CSCC(=O)N(C)C[N+](=O)[O-]        [CH2]N(C[N+](=O)[O-])C(=O)CSC + [H]        399.8
aminomethyl  CN(C[N+](=O)[O-])C(=O)CCN        [CH2]N(C[N+](=O)[O-])C(=O)CCN + [H]        398.2
ethynyl      C#CCC(=O)N(C)C[N+](=O)[O-]       C#CCC(=O)N([CH2])C[N+](=O)[O-] + [H]       402.5
phenyl       CN(C[N+](=O)[O-])C(=O)Cc1ccccc1  [CH2]N(C[N+](=O)[O-])C(=O)Cc1ccccc1 + [H]  399.2
fluoro       CN(C[N+](=O)[O-])C(=O)CF         [CH2]N(C[N+](=O)[O-])C(=O)CF + [H]         401.7
cyano        CN(C[N+](=O)[O-])C(=O)CC#N       [CH2]N(C[N+](=O)[O-])C(=O)CC#N + [H]       402.2
cyclopropyl  CN(C[N+](=O)[O-])C(=O)CC1CC1     [CH2]N(C[N+](=O)[O-])C(=O)CC1CC1 + [H]     397.4
formyl       CN(C[N+](=O)[O-])C(=O)CC=O       [CH2]N(C[N+](=O)[O-])C(=O)CC=O + [H]       400.0

substituent     molecule               product                        bond dissociation enthalpy (kJ/mol)
carbamoyl       NC(=O)c1ccnc(F)n1      NC(=O)c1[c]cnc(F)n1 + [H]      495.5
vinyl           C=Cc1ccnc(F)n1         C=Cc1[c]cnc(F)n1 + [H]         485.0
H               Fc1ncccn1              Fc1nc[c]cn1 + [H]              485.9
fluoro          Fc1ccnc(F)n1           Fc1[c]cnc(F)n1 + [H]           494.2
methylsulfonyl  CS(=O)(=O)c1ccnc(F)n1  CS(=O)(=O)c1[c]cnc(F)n1 + [H]  496.3
acetyl          CC(=O)c1ccnc(F)n1      CC(=O)c1[c]cnc(F)n1 + [H]      493.3
cyano           N#Cc1ccnc(F)n1         N#Cc1[c]cnc(F)n1 + [H]         492.0
ethynyl         C#Cc1ccnc(F)n1         C#Cc1[c]cnc(F)n1 + [H]         488.8